Computed vibrations (isolated molecules, harmonic)

CC(=O)C[C@H]1C[C@@H]1OC(F)(F)F, C7H9F3O2

Frequencies (harmonic, cm-1): 18, 32, 41, 86, 106, 108, 144, 266, 296, 314, 374, 438, 445, 469, 501, 590, 610, 638, 688, 796, 827, 836, 865, 917, 949, 965, 1007, 1050, 1072, 1109, 1118, 1160, 1186, 1194, 1200, 1235, 1259, 1273, 1310, 1339, 1388, 1403, 1439, 1463, 1476, 1487, 1513, 1780, 3022, 3045, 3061, 3114, 3153, 3165, 3178, 3200, 3250
Zero-point energy: 413 kJ/mol
Entropy at 298.15 K (vibrations below 60 cm^-1 counted as 60): 465.6 J/(mol K)
Rotational constants (GHz): 2.211, 0.396, 0.380

CC(=O)C[C@H]1C[C@H]1S(C)(=O)=O, C7H12O3S

Frequencies (harmonic, cm-1): 42, 63, 108, 132, 143, 180, 195, 223, 272, 296, 344, 368, 390, 446, 479, 525, 547, 615, 682, 782, 811, 836, 841, 866, 938, 970, 985, 990, 1016, 1059, 1080, 1092, 1126, 1163, 1180, 1205, 1223, 1273, 1345, 1357, 1360, 1371, 1398, 1434, 1458, 1460, 1473, 1477, 1486, 1499, 1769, 3036, 3043, 3061, 3114, 3118, 3147, 3164, 3166, 3173, 3181, 3182, 3244
Zero-point energy: 490 kJ/mol
Entropy at 298.15 K (vibrations below 60 cm^-1 counted as 60): 451.5 J/(mol K)
Rotational constants (GHz): 1.497, 0.799, 0.665

CC(=O)C[C@H]1C[C@@H]1S(C)(=O)=O, C7H12O3S

Frequencies (harmonic, cm-1): 27, 49, 83, 91, 107, 158, 194, 220, 265, 311, 316, 364, 394, 431, 471, 515, 531, 601, 712, 792, 803, 827, 872, 918, 930, 961, 980, 992, 1007, 1051, 1084, 1098, 1127, 1163, 1176, 1198, 1226, 1256, 1301, 1354, 1360, 1372, 1401, 1439, 1457, 1458, 1464, 1475, 1487, 1499, 1774, 3025, 3045, 3063, 3064, 3115, 3152, 3166, 3167, 3181, 3183, 3184, 3250
Zero-point energy: 489 kJ/mol
Entropy at 298.15 K (vibrations below 60 cm^-1 counted as 60): 462.9 J/(mol K)
Rotational constants (GHz): 1.900, 0.572, 0.498

CC(=O)C[C@H]1C[C@H]1[S@](C)=O, C7H12O2S

Frequencies (harmonic, cm-1): 54, 65, 114, 134, 160, 187, 201, 235, 283, 317, 348, 392, 412, 466, 547, 600, 634, 701, 805, 831, 841, 864, 924, 958, 977, 982, 1022, 1060, 1069, 1077, 1107, 1125, 1162, 1205, 1220, 1272, 1327, 1342, 1359, 1394, 1431, 1456, 1461, 1474, 1478, 1486, 1495, 1768, 3025, 3041, 3046, 3114, 3120, 3135, 3148, 3157, 3163, 3169, 3173, 3232
Zero-point energy: 475 kJ/mol
Entropy at 298.15 K (vibrations below 60 cm^-1 counted as 60): 439.4 J/(mol K)
Rotational constants (GHz): 1.512, 0.999, 0.813

CC(=O)C[C@H]1C[C@@H]1[S@](C)=O, C7H12O2S

Frequencies (harmonic, cm-1): 29, 62, 86, 91, 108, 157, 219, 245, 266, 303, 339, 393, 398, 444, 471, 599, 695, 730, 799, 827, 863, 915, 925, 960, 964, 987, 1009, 1054, 1071, 1088, 1113, 1125, 1162, 1198, 1225, 1251, 1286, 1337, 1354, 1400, 1440, 1458, 1463, 1473, 1475, 1486, 1501, 1773, 3024, 3042, 3045, 3063, 3115, 3142, 3148, 3151, 3162, 3166, 3166, 3234
Zero-point energy: 473 kJ/mol
Entropy at 298.15 K (vibrations below 60 cm^-1 counted as 60): 452.4 J/(mol K)
Rotational constants (GHz): 2.225, 0.640, 0.530

CC(=O)C[C@H]1C[C@@H]1[S@@](C)=O, C7H12O2S

Frequencies (harmonic, cm-1): 28, 49, 83, 95, 118, 176, 201, 226, 270, 305, 350, 391, 429, 471, 491, 600, 661, 704, 800, 822, 878, 899, 926, 953, 964, 982, 1009, 1044, 1078, 1088, 1107, 1129, 1162, 1196, 1222, 1251, 1281, 1338, 1356, 1398, 1434, 1454, 1456, 1466, 1475, 1486, 1493, 1775, 3018, 3045, 3045, 3056, 3115, 3139, 3146, 3164, 3165, 3169, 3170, 3236
Zero-point energy: 473 kJ/mol
Entropy at 298.15 K (vibrations below 60 cm^-1 counted as 60): 450.9 J/(mol K)
Rotational constants (GHz): 2.134, 0.678, 0.565